# Geometry (computed, isolated molecules, Å, at the energy minimum)

33
C13H15F3N2
N -0.5738 -1.3254 -1.8092
H 1.0920 3.0924 -0.6604
H -1.1067 -1.7663 -2.5409
H 0.2330 1.0444 -1.7690
H 1.0556 -2.4780 -2.3833
H 3.5342 -1.3755 1.0294
H 3.7157 -1.0712 -0.5471
H 2.8225 -3.2585 -1.0924
F 2.0095 3.6663 2.2336
F 0.7032 4.9306 1.0874
H 2.5319 -3.4614 0.6211
H -4.8524 -0.8968 -1.2265
H -1.7662 -0.0656 1.8380
C 0.7268 3.8573 1.8872
H -0.8979 1.9617 2.9559
H 0.8303 -1.5551 0.5330
C -1.4056 -0.8699 -0.7107
C -1.1374 0.6254 1.2907
H -1.4984 -1.6541 0.0530
C -3.8839 -1.1645 -0.8302
C -0.6529 1.7631 1.9232
N 3.6921 -1.8203 0.1339
C 0.1500 2.6488 1.2149
C -0.0189 1.2574 -0.7400
H -3.8484 -1.9474 -0.0842
C 0.6140 -1.9948 -1.5194
F 0.0671 4.1786 3.0044
H -2.8223 0.2370 -1.9828
C -0.8236 0.3626 -0.0396
C 0.4673 2.3982 -0.1163
C 2.5755 -2.7186 -0.1767
C -2.7758 -0.5508 -1.2384
C 1.2436 -2.0495 -0.3385
SMILES: C=C[C@@H](N/C=C/CN)c1ccc(C(F)(F)F)cc1

26
C10H11F3O2
H -0.4894 -0.1155 2.6044
H -2.7909 -0.8721 2.1045
C -2.7397 -0.1628 0.0822
H 1.5795 0.7768 1.9067
H -0.1164 1.4088 -1.3715
C -0.9126 0.0586 1.6238
C -4.1041 -0.6868 -0.2527
C -1.9909 0.4785 -0.9018
O 2.1583 0.8653 -0.0756
F -4.0395 -1.9144 -0.7911
H 3.7077 -1.7644 -1.3302
O 4.6683 -0.0432 -0.8896
H 1.2550 2.2757 1.0237
H 2.7851 -0.8940 0.8010
H 1.5059 -1.0757 -0.4269
C 1.2418 1.1887 0.9495
H 3.0765 -0.3479 -2.1830
C 3.4677 -0.7080 -1.2271
C -0.7070 0.9138 -0.6127
H -2.4154 0.6395 -1.8821
F -4.8874 -0.7782 0.8263
F -4.7340 0.0904 -1.1404
C 2.4161 -0.5275 -0.1632
H 4.4277 0.8613 -0.6730
C -0.1568 0.7058 0.6527
C -2.2058 -0.3729 1.3463
SMILES: OCCOCc1ccc(C(F)(F)F)cc1